Molecules in contact, computed (gas phase, best geometry found, against the relaxed molecules far apart, from a machine-learned potential, ±0.4 kJ/mol):

pair,interaction energy (kJ/mol)
COC=O with Clc1ccccc1,-15.0
CC#N with COC,-16.9
CC(C)CC=N with CC(C)=O,-18.9
[C-]#[N+]CP(C)C with CO,-22.4
O=CC[N+](=O)[O-] with c1ccccc1,-25.2
O=S(=O)(O)CO with CCl,-27.6
COCP(C)C with CO,-27.6
N#CCN=C=O with N,-29.2
C#CC(=O)CF with CNC(C)=O,-29.5
C[C@@H](O)CF with C1CCOC1,-29.5
COCCC=S with OC=O,-33.5
C=C(O)CBr with NC=O,-46.3